# Computed proton affinities (gas phase, 298.15 K, ±0.5 kcal/mol)

## CC(=O)OCC=CCOO

{"ion_formed": "CC(=[OH+])OCC=CCOO", "atom": "O", "proton_affinity_kcal_per_mol": 202.3}
{"ion_formed": "CC(=O)[OH+]CC=CCOO", "atom": "O", "proton_affinity_kcal_per_mol": 183.7}

## C#CCC=COC(C=C)CO

{"ion_formed": "C#CCC=COC(C=C)C[OH2+]", "atom": "O", "proton_affinity_kcal_per_mol": 202.3}
{"ion_formed": "C#CCC=C[OH+]C(C=C)CO", "atom": "O", "proton_affinity_kcal_per_mol": 197.7}

## CSCSCCl

{"ion_formed": "C[SH+]CSCCl", "atom": "S", "proton_affinity_kcal_per_mol": 198.6}
{"ion_formed": "CSC[SH+]CCl", "atom": "S", "proton_affinity_kcal_per_mol": 192.0}